# Conformers, computed (gas phase, atoms numbered as in the SMILES, hydrogens last, machine-learned potential, ±0.4 kJ/mol)

## NNc1c(Cl)noc1N(CCC#CCCO)OC(F)F

conformer,shape,relative energy (kJ/mol)
1,H21-N1-N2-C3 28°; N1-N2-C3-C4 -97°; O7-C8-N9-C10 37°; C8-N9-C10-C11 78°; N9-C10-C11-C12 -62°; hydrogen bond N1-H···O16 2.13 Å,0.00
2,H21-N1-N2-C3 -77°; N1-N2-C3-C4 -144°; O7-C8-N9-C10 47°; C8-N9-C10-C11 76°; N9-C10-C11-C12 61°; hydrogen bond N1-H···O16 2.16 Å,3.23
3,H21-N1-N2-C3 51°; N1-N2-C3-C4 -102°; O7-C8-N9-C10 56°; C8-N9-C10-C11 57°; N9-C10-C11-C12 67°,7.13
4,H21-N1-N2-C3 -83°; N1-N2-C3-C4 -128°; O7-C8-N9-C10 91°; C8-N9-C10-C11 -53°; N9-C10-C11-C12 83°,9.88
5,H21-N1-N2-C3 -162°; N1-N2-C3-C4 -98°; O7-C8-N9-C10 -169°; C8-N9-C10-C11 67°; N9-C10-C11-C12 -179°,17.69

## NNc1c(F)cccc1C(F)F

conformer,shape,relative energy (kJ/mol)
1,H13-N1-N2-C3 -144°; N1-N2-C3-C4 -139°; C8-C9-C10-F11 -6°,0.00
2,H13-N1-N2-C3 32°; N1-N2-C3-C4 -145°; C8-C9-C10-F11 108°,0.73
3,H13-N1-N2-C3 -84°; N1-N2-C3-C4 132°; C8-C9-C10-F11 38°,1.21
4,H13-N1-N2-C3 81°; N1-N2-C3-C4 -32°; C8-C9-C10-F11 120°,5.08
5,H13-N1-N2-C3 138°; N1-N2-C3-C4 140°; C8-C9-C10-F11 139°,13.63